# Computed effects of one substituent (isolated molecules, 298.15 K, from a machine-learned potential, ±0.5 kcal/mol)

## Bond dissociation enthalpy

| substituent | molecule | product | bond dissociation enthalpy (kcal/mol) |
| --- | --- | --- | --- |
| ethynyl | C#CCNS(=O)(=O)c1cccc(C#N)c1 | C#CCN[S](=O)=O + N#Cc1c[c]ccc1 | 83.0 |
| isopropyl | CC(C)CNS(=O)(=O)c1cccc(C#N)c1 | CC(C)CN[S](=O)=O + N#Cc1c[c]ccc1 | 83.6 |
| mercapto | N#Cc1cccc(S(=O)(=O)NCS)c1 | N#Cc1c[c]ccc1 + O=[S](=O)NCS | 83.9 |
| chloro | N#Cc1cccc(S(=O)(=O)NCCl)c1 | N#Cc1c[c]ccc1 + O=[S](=O)NCCl | 84.5 |
| bromo | N#Cc1cccc(S(=O)(=O)NCBr)c1 | N#Cc1c[c]ccc1 + O=[S](=O)NCBr | 84.6 |

| substituent | molecule | product | bond dissociation enthalpy (kcal/mol) |
| --- | --- | --- | --- |
| trimethylsilyl | C#Cc1cccc([Si](C)(C)C)c1 | C#Cc1c[c]cc([Si](C)(C)C)c1 + [H] | 112.4 |
| methylthio | C#Cc1cccc(SC)c1 | C#Cc1c[c]cc(SC)c1 + [H] | 112.9 |
| H | ethynylbenzene (C#Cc1ccccc1) | C#Cc1c[c]ccc1 + [H] | 112.9 |
| propargyl | C#CCc1cccc(C#C)c1 | C#CCc1c[c]cc(C#C)c1 + [H] | 112.9 |
| methoxycarbonyl | C#Cc1cccc(C(=O)OC)c1 | C#Cc1c[c]cc(C(=O)OC)c1 + [H] | 113.2 |

## Deprotonation enthalpy

| substituent | molecule | product | deprotonation enthalpy (kcal/mol) |
| --- | --- | --- | --- |
| nitro | CC(=O)OCC#CC[N+](=O)[O-] | CC(=O)OCC#C[CH-][N+](=O)[O-] | 335.3 |
| formyl | CC(=O)OCC#CCC=O | CC(=O)OCC#C[CH-]C=O | 342.9 |
| cyano | CC(=O)OCC#CCC#N | CC(=O)OCC#C[CH-]C#N | 343.6 |
| methylsulfonyl | CC(=O)OCC#CCS(C)(=O)=O | CC(=O)OCC#C[CH-]S(C)(=O)=O | 346.2 |
| carbamoyl | CC(=O)OCC#CCC(N)=O | CC(=O)OCC#C[CH-]C(N)=O | 353.4 |